**Computed enthalpies of isomers (gas phase, 298.15 K)**

**C9H8N2O3S (±0.7 kcal/mol)**

isomer,enthalpy above the lowest of these (kcal/mol)
N#C[C@](O)(CS)c1ccc([N+](=O)[O-])cc1,103.7
N#CCNS(=O)(=O)c1cccc(C=O)c1,57.0
NC(=O)[C@H]1C(=O)NC(=O)[C@@H]1c1cccs1,0.0
N#Cc1cccc(S(=O)(=O)NCC=O)c1,56.0
O=C1N[C@H](S)[C@@H]1c1ccc([N+](=O)[O-])cc1,101.2

**C8H18N4O (±0.6 kcal/mol)**

isomer,enthalpy above the lowest of these (kcal/mol)
NCC1(CN)CC[C@H](C(N)=O)NC1,0.8
N[C@H](NO)[C@@]12CCCC[C@]1(N)CN2,62.5
CC(=O)NC[C@H]1N[C@@H](C)NC[C@H]1N,0.0
CC(=O)NN1CCN(N(C)C)CC1,59.3
CN[C@H]1CC[C@H](NO)[C@H]2CNN[C@@H]21,76.4

**C13H18FNO3S (±0.3 kcal/mol)**

isomer,enthalpy above the lowest of these (kcal/mol)
O=C([C@H]1CCCCCSC1)[C@H]1C[C@@]2(F)[C@@H]1[C@@H]2[N+](=O)[O-],0.0
O=C([C@H]1CCCCCSC1)[C@@H]1C[C@]2(F)[C@H]1[C@H]2[N+](=O)[O-],0.4